Vibrations, computed (isolated molecules, harmonic)

CC(=O)c1ccc2cccc(S(C)(=O)=O)c2c1, C13H12O3S:

Harmonic vibrations (cm^-1): 44, 56, 73, 104, 108, 168, 190, 194, 210, 224, 280, 289, 303, 336, 348, 411, 438, 469, 474, 490, 539, 543, 564, 588, 595, 673, 677, 684, 768, 776, 810, 846, 862, 878, 930, 956, 966, 974, 976, 1000, 1007, 1012, 1048, 1077, 1104, 1158, 1163, 1186, 1214, 1233, 1295, 1298, 1352, 1359, 1375, 1394, 1407, 1408, 1458, 1464, 1469, 1477, 1486, 1488, 1543, 1616, 1639, 1670, 1744, 3047, 3058, 3118, 3164, 3167, 3174, 3182, 3184, 3204, 3216, 3216, 3230
Zero-point energy: 586 kJ/mol
Entropy at 298.15 K (vibrations below 60 cm^-1 counted as 60): 514.6 J/(mol K)
Rotational constants (GHz): 0.638, 0.349, 0.238

FC(F)(F)c1cnncc1OCc1nccc2[nH]ncc12, C12H8F3N5O:

Harmonic vibrations (cm^-1): 19, 32, 47, 51, 117, 119, 136, 163, 213, 224, 257, 287, 303, 329, 342, 391, 452, 454, 477, 505, 515, 554, 570, 585, 594, 616, 637, 655, 671, 690, 712, 781, 788, 794, 824, 857, 882, 886, 921, 952, 964, 977, 1015, 1045, 1058, 1086, 1098, 1100, 1118, 1170, 1189, 1199, 1208, 1255, 1272, 1292, 1306, 1325, 1328, 1338, 1363, 1382, 1407, 1428, 1457, 1496, 1505, 1508, 1524, 1612, 1627, 1631, 1657, 3074, 3132, 3192, 3206, 3216, 3217, 3271, 3689
Zero-point energy: 528 kJ/mol
Entropy at 298.15 K (vibrations below 60 cm^-1 counted as 60): 538.6 J/(mol K)
Rotational constants (GHz): 0.530, 0.226, 0.195